Calculated bond dissociation enthalpies (isolated molecules, 298.15 K, from a machine-learned potential, ±0.5 kcal/mol)

**NC(=O)c1ccc2ccc(C(N)=O)nc2c1**

{"bond": "N-H", "radicals_formed": "[NH]C(=O)c1ccc2ccc(C(N)=O)cc2n1 + hydrogen atom ([H])", "bond_dissociation_enthalpy_kcal_per_mol": 116.2}
{"bond": "C-H", "radicals_formed": "NC(=O)c1ccc2c[c]c(C(N)=O)nc2c1 + hydrogen atom ([H])", "bond_dissociation_enthalpy_kcal_per_mol": 115.8}
{"bond": "C-H", "radicals_formed": "NC(=O)c1c[c]c2ccc(C(N)=O)nc2c1 + hydrogen atom ([H])", "bond_dissociation_enthalpy_kcal_per_mol": 113.3}
{"bond": "C-H", "radicals_formed": "NC(=O)c1[c]c2nc(C(N)=O)ccc2cc1 + hydrogen atom ([H])", "bond_dissociation_enthalpy_kcal_per_mol": 112.9}
{"bond": "C-H", "radicals_formed": "NC(=O)c1ccc2[c]cc(C(N)=O)nc2c1 + hydrogen atom ([H])", "bond_dissociation_enthalpy_kcal_per_mol": 112.9}
{"bond": "C-H", "radicals_formed": "NC(=O)c1[c]cc2ccc(C(N)=O)nc2c1 + hydrogen atom ([H])", "bond_dissociation_enthalpy_kcal_per_mol": 111.9}
{"bond": "N-H", "radicals_formed": "[NH]C(=O)c1ccc2ccc(C(N)=O)nc2c1 + hydrogen atom ([H])", "bond_dissociation_enthalpy_kcal_per_mol": 110.7}
{"bond": "C-N", "radicals_formed": "NC(=O)c1ccc2ccc([C]=O)nc2c1 + amino radical ([NH2])", "bond_dissociation_enthalpy_kcal_per_mol": 104.8}
{"bond": "C-C", "radicals_formed": "N[C]=O + NC(=O)c1ccc2cc[c]cc2n1", "bond_dissociation_enthalpy_kcal_per_mol": 100.6}
{"bond": "C-C", "radicals_formed": "NC(=O)c1ccc2cc[c]nc2c1 + N[C]=O", "bond_dissociation_enthalpy_kcal_per_mol": 98.9}
{"bond": "C-N", "radicals_formed": "amino radical ([NH2]) + NC(=O)c1ccc2ccc([C]=O)cc2n1", "bond_dissociation_enthalpy_kcal_per_mol": 98.5}

**NCNc1nn[nH]n1**

{"bond": "C-N", "radicals_formed": "[NH]CN + [c]1nn[nH]n1", "bond_dissociation_enthalpy_kcal_per_mol": 113.3}
{"bond": "N-H", "radicals_formed": "[NH]CNc1nn[nH]n1 + hydrogen atom ([H])", "bond_dissociation_enthalpy_kcal_per_mol": 102.1}
{"bond": "N-H", "radicals_formed": "NC[N]c1nn[nH]n1 + hydrogen atom ([H])", "bond_dissociation_enthalpy_kcal_per_mol": 95.0}
{"bond": "C-H", "radicals_formed": "N[CH]Nc1nn[nH]n1 + hydrogen atom ([H])", "bond_dissociation_enthalpy_kcal_per_mol": 93.2}
{"bond": "N-H", "radicals_formed": "NCNC1=N[N]N=N1 + hydrogen atom ([H])", "bond_dissociation_enthalpy_kcal_per_mol": 93.2}
{"bond": "C-N", "radicals_formed": "amino radical ([NH2]) + [CH2]Nc1nn[nH]n1", "bond_dissociation_enthalpy_kcal_per_mol": 82.3}
{"bond": "C-N", "radicals_formed": "[CH2]N + [NH]c1nn[nH]n1", "bond_dissociation_enthalpy_kcal_per_mol": 76.5}

**CN(C)c1cnc(C(N)=O)cn1**

{"bond": "N-H", "radicals_formed": "CN(C)c1cnc(C([NH])=O)cn1 + hydrogen atom ([H])", "bond_dissociation_enthalpy_kcal_per_mol": 115.5}
{"bond": "C-H", "radicals_formed": "CN(C)c1cnc(C(N)=O)[c]n1 + hydrogen atom ([H])", "bond_dissociation_enthalpy_kcal_per_mol": 109.1}
{"bond": "C-H", "radicals_formed": "CN(C)c1[c]nc(C(N)=O)cn1 + hydrogen atom ([H])", "bond_dissociation_enthalpy_kcal_per_mol": 104.5}
{"bond": "C-N", "radicals_formed": "CN(C)c1cnc([C]=O)cn1 + amino radical ([NH2])", "bond_dissociation_enthalpy_kcal_per_mol": 103.1}
{"bond": "C-C", "radicals_formed": "CN(C)c1cn[c]cn1 + N[C]=O", "bond_dissociation_enthalpy_kcal_per_mol": 102.0}
{"bond": "C-N", "radicals_formed": "C[N]C + NC(=O)c1cn[c]cn1", "bond_dissociation_enthalpy_kcal_per_mol": 98.3}
{"bond": "C-H", "radicals_formed": "[CH2]N(C)c1cnc(C(N)=O)cn1 + hydrogen atom ([H])", "bond_dissociation_enthalpy_kcal_per_mol": 90.9}
{"bond": "C-N", "radicals_formed": "methyl radical ([CH3]) + C[N]c1cnc(C(N)=O)cn1", "bond_dissociation_enthalpy_kcal_per_mol": 74.8}